Calculated isomers (isolated molecules, 298.15 K)

**C4H4N2O4 (±0.009 eV)**

isomer: enthalpy above the lowest of these (eV)
- O=C(O)/N=C\C=C/[N+](=O)[O-]: 0.194
- O=C(O)/N=C/C=C\[N+](=O)[O-]: 0.104
- O=C(O)/N=C\C=C\[N+](=O)[O-]: 0.079
- O=C(O)/N=C/C=C/[N+](=O)[O-]: 0.000

**C9H13N (±0.02 eV)**

- CCn1ccc2c1CCC2: 0.538
- c1cc2c([nH]1)CCCCC2: 0.028
- CNc1cccc(C)c1C: 0.000

**C10H10FNO2 (±0.01 eV)**

- CC(=O)C(=O)/C=C\[C@H]1C[C@H](F)[C@@H]1C#N: 0.173
- CC(=O)C(=O)/C=C\[C@H]1C[C@H](F)[C@H]1C#N: 0.056
- CC(=O)C(=O)/C=C/[C@H]1C[C@H](F)[C@H]1C#N: 0.055
- CC(=O)C(=O)/C=C/[C@H]1C[C@@H](F)[C@@H]1C#N: 0.000

**C17H25N3O3 (±0.014 eV)**

- NC(=O)[C@@H]1C[C@H]2C[C@H](C(=O)[C@]34CC[C@H]3C[C@@H](/C=N\O)N4)C[C@@H]2C1: 0.481
- NC(=O)[C@H]1C[C@H]2C[C@@H](C(=O)[C@]34CC[C@H]3C[C@H](/C=N\O)N4)C[C@H]2C1: 0.108
- NC(=O)[C@H]1C[C@H]2C[C@H](C(=O)[C@]34CC[C@H]3C[C@H](/C=N/O)N4)C[C@H]2C1: 0.036
- NC(=O)[C@H]1C[C@H]2C[C@H](C(=O)[C@]34CC[C@H]3C[C@H](/C=N\O)N4)C[C@H]2C1: 0.000